Isomers, calculated (gas phase, 298.15 K)

C16H26N2O3S (±1.3 kJ/mol)

{"isomer": "O=C(N[C@@H]1CCC[C@@H]2SCO[C@@H]21)[C@@H]1CC[C@@H]2CNC[C@@H]2OC1", "delta_h_relative_to_the_lowest_isomer_listed_kj_per_mol": 0.0}
{"isomer": "O=C(N[C@@H]1CCC[C@@H]2SCO[C@H]21)[C@H]1CC[C@@H]2CNC[C@@H]2OC1", "delta_h_relative_to_the_lowest_isomer_listed_kj_per_mol": 20.0}
{"isomer": "O=C(N[C@@H]1CCC[C@@H]2SCO[C@H]21)[C@@H]1CC[C@@H]2CNC[C@@H]2OC1", "delta_h_relative_to_the_lowest_isomer_listed_kj_per_mol": 30.0}
{"isomer": "O=C(N[C@@H]1CCC[C@@H]2SCO[C@@H]21)[C@H]1CC[C@H]2CNC[C@@H]2OC1", "delta_h_relative_to_the_lowest_isomer_listed_kj_per_mol": 38.5}

C15H19N3O3 (±1.3 kJ/mol)

{"isomer": "C#C[C@@]1(N(C#N)Cc2cnco2)CCO[C@H]1CCOCC", "delta_h_relative_to_the_lowest_isomer_listed_kj_per_mol": 0.0}
{"isomer": "C#C[C@@]1(N(C#N)Cc2cnco2)CCO[C@@H]1CCOCC", "delta_h_relative_to_the_lowest_isomer_listed_kj_per_mol": 3.9}

C13H16N6O5 (±1.4 kJ/mol)

{"isomer": "CO[C@@H](N)[C@@H](Cc1ncncc1/C=N\\O)OCC(=O)c1nnco1", "delta_h_relative_to_the_lowest_isomer_listed_kj_per_mol": 0.0}
{"isomer": "CO[C@@H](N)[C@H](Cc1ncncc1/C=N/O)OCC(=O)c1nnco1", "delta_h_relative_to_the_lowest_isomer_listed_kj_per_mol": 1.3}
{"isomer": "CO[C@@H](N)[C@@H](Cc1ncncc1/C=N/O)OCC(=O)c1nnco1", "delta_h_relative_to_the_lowest_isomer_listed_kj_per_mol": 1.6}
{"isomer": "CO[C@@H](N)[C@H](Cc1ncncc1/C=N\\O)OCC(=O)c1nnco1", "delta_h_relative_to_the_lowest_isomer_listed_kj_per_mol": 9.7}

C7H12O3 (±0.8 kJ/mol)

{"isomer": "CC(=O)C[C@@H](O)/C=C/CO", "delta_h_relative_to_the_lowest_isomer_listed_kj_per_mol": 0.0}
{"isomer": "CC(=O)C[C@@H](O)/C=C\\CO", "delta_h_relative_to_the_lowest_isomer_listed_kj_per_mol": 2.4}

C7H8F2N4O2S (±3 kJ/mol)

{"isomer": "CC(=O)N(CN)c1nsc(C(F)(F)C=O)n1", "delta_h_relative_to_the_lowest_isomer_listed_kj_per_mol": 0.0}
{"isomer": "CN/C(N)=C(\\OC(=O)c1ncsn1)C(F)F", "delta_h_relative_to_the_lowest_isomer_listed_kj_per_mol": 51.1}

C9H12ClN (±0.9 kJ/mol)

{"isomer": "C=C[C@@H](C#CC)N/C=C/CCl", "delta_h_relative_to_the_lowest_isomer_listed_kj_per_mol": 0.0}
{"isomer": "C=C[C@@H](C#CC)N/C=C\\CCl", "delta_h_relative_to_the_lowest_isomer_listed_kj_per_mol": 1.1}

C6H12N2O (±0.8 kJ/mol)

{"isomer": "O/N=C/N1CCCCC1", "delta_h_relative_to_the_lowest_isomer_listed_kj_per_mol": 0.0}
{"isomer": "O/N=C\\N1CCCCC1", "delta_h_relative_to_the_lowest_isomer_listed_kj_per_mol": 13.3}

C4H10N2OS (±0.8 kJ/mol)

{"isomer": "CN(C)C/C(S)=N/O", "delta_h_relative_to_the_lowest_isomer_listed_kj_per_mol": 0.0}
{"isomer": "CN(C)C/C(S)=N\\O", "delta_h_relative_to_the_lowest_isomer_listed_kj_per_mol": 16.8}